Electron affinities of radicals (computed, gas phase, 298.15 K, ±0.5 kcal/mol)

radical                 anion                    electron affinity (kcal/mol)
N#C[CH]C1C=CCC1         N#C[CH-]C1C=CCC1         34.5
NC(CCO)=N[O]            NC(CCO)=N[O-]            43.8
[O]OC1CCCC(O)C1         [O-]OC1CCCC(O)C1         46.0
[NH]C(CCO)=NO           [NH-]C(CCO)=NO           47.7
[CH2]C(=O)OBCCC         [CH2-]C(=O)OBCCC         49.8
CS(=O)(=O)N[CH]C(=O)O   CS(=O)(=O)N[CH-]C(=O)O   52.1
CP(C)[CH]C(=O)CCO       CP(C)[CH-]C(=O)CCO       53.9
CP(C)CC(=O)[CH]CO       CP(C)CC(=O)[CH-]CO       54.0
CO[N]C(N)=S             CO[N-]C(N)=S             55.8
CP(C)CC(=O)CC[O]        CP(C)CC(=O)CC[O-]        57.1
C=CS(=O)(=O)[CH]CO      C=CS(=O)(=O)[CH-]CO      58.3
NC(CC[O])=NO            NC(CC[O-])=NO            59.7
C=CS(=O)(=O)CC[O]       C=CS(=O)(=O)CC[O-]       63.1
[CH2]S(=O)(=O)NCC(=O)O  [CH2-]S(=O)(=O)NCC(=O)O  66.2
CONC([NH])=S            CONC([NH-])=S            69.1
[O]c1ccc(C=O)nn1        O=Cc1ccc([O-])nn1        86.7
CS(=O)(=O)[N]CC(=O)O    CS(=O)(=O)[N-]CC(=O)O    86.9